Calculated heats of reaction (gas phase, 298.15 K, ±2 kJ/mol)

reaction,type,reaction enthalpy (kJ/mol)
ClC12CCSCC1C2 + hydrogen chloride (Cl) → C1CC2CC2CS1 + chlorine (ClCl),reverse of the chlorination of a saturated carbon,127
C1CCCSCC1 → C1CC2CC2CS1 + hydrogen ([H][H]),reverse of the opening of the three-membered ring with hydrogen,138
O=S1CCC2CC2C1 + water (O) → C1CC2CC2CS1 + hydrogen peroxide (OO),reverse of the oxidation of the sulfur atom with hydrogen peroxide,219
CC1CCSCC1 → C1CC2CC2CS1 + hydrogen ([H][H]),reverse of the opening of the three-membered ring with hydrogen,167
ClC1C2CCSCC12 + hydrogen chloride (Cl) → C1CC2CC2CS1 + chlorine (ClCl),reverse of the chlorination of a saturated carbon,121